**Enthalpies of isomers of C14H27NO, computed (gas phase, 298.15 K, from a machine-learned potential, ±0.011 eV)**

isomer: enthalpy above the lowest of these (eV)
C[C@H](CO)[C@H]1CCN(C)[C@H]2CCCC[C@@]12C: 0.000
C[C@H](CO)[C@H]1CCN(C)[C@H]2CCCC[C@]12C: 0.115
C[C@H](CO)[C@H]1CCN(C)[C@@H]2CCCC[C@]21C: 0.144
C[C@H](CO)[C@H]1CCN(C)[C@@H]2CCCC[C@@]21C: 0.154